Computed bond dissociation enthalpies (gas phase, 298.15 K, some bonds left out, ±0.02 eV):

C#CC(O)C(=O)OCS(C)(=O)=O

bond: radicals formed; bond dissociation enthalpy (eV)
C-C: [C]#C + CS(=O)(=O)COC(=O)[CH]O; 4.549
C-O: C#C[CH]C(=O)OCS(C)(=O)=O + hydroxyl radical, [OH]; 3.380
C-C: C#C[CH]O + CS(=O)(=O)CO[C]=O; 3.316
C-O: C#CC(O)[C]=O + CS(=O)(=O)C[O]; 4.353
C-S: C#CC(O)C(=O)O[CH2] + C[S](=O)=O; 2.905
C-S: C#CC(O)C(=O)OC[S](=O)=O + methyl radical, [CH3]; 3.155
C-H: [C]#CC(O)C(=O)OCS(C)(=O)=O + hydrogen atom, [H]; 5.798
C-H: C#C[C](O)C(=O)OCS(C)(=O)=O + hydrogen atom, [H]; 3.297
O-H: C#CC([O])C(=O)OCS(C)(=O)=O + hydrogen atom, [H]; 4.843
C-H: C#CC(O)C(=O)O[CH]S(C)(=O)=O + hydrogen atom, [H]; 4.363
C-H: C#CC(O)C(=O)OCS([CH2])(=O)=O + hydrogen atom, [H]; 4.561

COCCC(CCO)C(=O)O

C-O: methyl radical, [CH3] + [O]CCC(CCO)C(=O)O; 3.646
C-O: methoxy radical, C[O] + [CH2]CC(CCO)C(=O)O; 3.753
C-C: [CH2]OC + [CH2]C(CCO)C(=O)O; 3.767
C-C: [CH2]COC + O=C(O)[CH]CCO; 3.591
C-C: COCC[CH]C(=O)O + [CH2]CO; 3.602
C-C: [CH2]C(CCOC)C(=O)O + [CH2]O; 3.775
C-O: [CH2]CC(CCOC)C(=O)O + hydroxyl radical, [OH]; 4.093
C-C: COCC[CH]CCO + O=[C]O; 3.895
C-O: COCCC([C]=O)CCO + hydroxyl radical, [OH]; 4.758
C-H: [CH2]OCCC(CCO)C(=O)O + hydrogen atom, [H]; 4.166
C-H: CO[CH]CC(CCO)C(=O)O + hydrogen atom, [H]; 4.115
C-H: COC[CH]C(CCO)C(=O)O + hydrogen atom, [H]; 4.323
C-H: COCC[C](CCO)C(=O)O + hydrogen atom, [H]; 3.905
C-H: COCCC([CH]CO)C(=O)O + hydrogen atom, [H]; 4.349
C-H: COCCC(C[CH]O)C(=O)O + hydrogen atom, [H]; 4.131
O-H: COCCC(CC[O])C(=O)O + hydrogen atom, [H]; 4.572
O-H: COCCC(CCO)C([O])=O + hydrogen atom, [H]; 4.743

CC(C)c1cc(C2CC2)oc1S(C)(=O)=O

C-C: methyl radical, [CH3] + C[CH]c1cc(C2CC2)oc1S(C)(=O)=O; 3.351
C-C: isopropyl radical, C[CH]C + CS(=O)(=O)c1[c]cc(C2CC2)o1; 4.760
C-C: CC(C)c1c[c]oc1S(C)(=O)=O + [CH]1CC1; 5.291
C-S: CC(C)c1[c]oc(C2CC2)c1 + C[S](=O)=O; 3.816
C-S: CC(C)c1cc(C2CC2)oc1[S](=O)=O + methyl radical, [CH3]; 3.147
C-H: [CH2]C(C)c1cc(C2CC2)oc1S(C)(=O)=O + hydrogen atom, [H]; 4.415
C-H: C[C](C)c1cc(C2CC2)oc1S(C)(=O)=O + hydrogen atom, [H]; 3.863
C-H: CC(C)c1[c]c(C2CC2)oc1S(C)(=O)=O + hydrogen atom, [H]; 5.175
C-H: CC(C)c1cc([C]2CC2)oc1S(C)(=O)=O + hydrogen atom, [H]; 4.151
C-H: CC(C)c1cc(C2[CH]C2)oc1S(C)(=O)=O + hydrogen atom, [H]; 4.724
C-H: [CH2]S(=O)(=O)c1oc(C2CC2)cc1C(C)C + hydrogen atom, [H]; 4.448

O=NOCC1CCC1

N-O: [N]=O + [O]CC1CCC1; 1.792
C-O: [O]N=O + [CH2]C1CCC1; 2.581
C-C: [CH2]ON=O + [CH]1CCC1; 3.862
C-H: O=NO[CH]C1CCC1 + hydrogen atom, [H]; 4.139
C-H: O=NOC[C]1CCC1 + hydrogen atom, [H]; 4.319
C-H: O=NOCC1[CH]CC1 + hydrogen atom, [H]; 4.361
C-H: O=NOCC1C[CH]C1 + hydrogen atom, [H]; 4.331

CC(C)C1CCC(O)CC1

C-C: methyl radical, [CH3] + C[CH]C1CCC(O)CC1; 3.771
C-C: isopropyl radical, C[CH]C + OC1CC[CH]CC1; 3.713
C-O: CC(C)C1CC[CH]CC1 + hydroxyl radical, [OH]; 4.168
C-H: [CH2]C(C)C1CCC(O)CC1 + hydrogen atom, [H]; 4.400
C-H: C[C](C)C1CCC(O)CC1 + hydrogen atom, [H]; 4.181
C-H: CC(C)[C]1CCC(O)CC1 + hydrogen atom, [H]; 4.210
C-H: CC(C)C1[CH]CC(O)CC1 + hydrogen atom, [H]; 4.282
C-H: CC(C)C1C[CH]C(O)CC1 + hydrogen atom, [H]; 4.316
C-H: CC(C)C1CC[C](O)CC1 + hydrogen atom, [H]; 4.087
O-H: CC(C)C1CCC([O])CC1 + hydrogen atom, [H]; 4.578

OCCOc1cccc(O)c1

C-O: hydroxyl radical, [OH] + [CH2]COc1cccc(O)c1; 4.163
C-C: [CH2]O + [CH2]Oc1cccc(O)c1; 3.744
C-O: [CH2]CO + [O]c1cccc(O)c1; 2.953
C-O: [O]CCO + Oc1c[c]ccc1; 4.442
C-O: OCCOc1c[c]ccc1 + hydroxyl radical, [OH]; 4.840
O-H: [O]CCOc1cccc(O)c1 + hydrogen atom, [H]; 4.649
C-H: O[CH]COc1cccc(O)c1 + hydrogen atom, [H]; 4.152
C-H: OC[CH]Oc1cccc(O)c1 + hydrogen atom, [H]; 4.230
C-H: OCCOc1[c]ccc(O)c1 + hydrogen atom, [H]; 4.940
C-H: OCCOc1c[c]cc(O)c1 + hydrogen atom, [H]; 4.891
C-H: OCCOc1cc[c]c(O)c1 + hydrogen atom, [H]; 4.961
O-H: [O]c1cccc(OCCO)c1 + hydrogen atom, [H]; 3.767
C-H: OCCOc1[c]c(O)ccc1 + hydrogen atom, [H]; 4.950

CCC1CN(C(F)(F)F)CCO1

C-C: methyl radical, [CH3] + [CH2]C1CN(C(F)(F)F)CCO1; 3.945
C-C: ethyl radical, [CH2]C + FC(F)(F)N1C[CH]OCC1; 3.874
C-N: CCC1C[N]CCO1 + F[C](F)F; 4.192
C-F: CCC1CN([C](F)F)CCO1 + fluorine atom, [F]; 5.429
C-H: [CH2]CC1CN(C(F)(F)F)CCO1 + hydrogen atom, [H]; 4.406
C-H: C[CH]C1CN(C(F)(F)F)CCO1 + hydrogen atom, [H]; 4.339
C-H: CC[C]1CN(C(F)(F)F)CCO1 + hydrogen atom, [H]; 4.192
C-H: CCC1[CH]N(C(F)(F)F)CCO1 + hydrogen atom, [H]; 4.179
C-H: CCC1CN(C(F)(F)F)[CH]CO1 + hydrogen atom, [H]; 4.175
C-H: CCC1CN(C(F)(F)F)C[CH]O1 + hydrogen atom, [H]; 4.231